## Heats of reaction (computed, isolated molecules, 298.15 K, from a machine-learned potential, ±0.02 eV)

{"reaction": "C=CC(Cl)C=O + C=CC=C = O=CC(Cl)C1CC=CCC1", "type": "Diels-Alder reaction with 1,3-butadiene", "reaction_enthalpy_ev": -1.794, "delta_g_ev": -1.152}
{"reaction": "NCCCCCCO = NCCCCCC=O + [H][H]", "type": "loss of hydrogen from the alcohol", "reaction_enthalpy_ev": 0.807, "delta_g_ev": 0.351}
{"reaction": "CS(=O)CO[N+](=O)[O-] + O = CS(=O)CO + O[N+](=O)[O-]", "type": "hydrolysis of the nitrate", "reaction_enthalpy_ev": -0.068, "delta_g_ev": -0.095}
{"reaction": "CONC(Cl)C(=O)O + O = CONC(O)C(=O)O + Cl", "type": "exchange of chlorine for hydroxyl", "reaction_enthalpy_ev": -0.027, "delta_g_ev": 0.013}